# Calculated proton affinities (gas phase, 298.15 K, ±2 kJ/mol)

## CN(C)c1ncc(N)cn1

ion formed            atom  proton affinity (kJ/mol)
CN(C)c1ncc(N)c[nH+]1  N     962
C[NH+](C)c1ncc(N)cn1  N     950

## CC(=O)NCNCC(N)=O

ion formed             atom  proton affinity (kJ/mol)
CC(=[OH+])NCNCC(N)=O   O     963
CC(=O)NC[NH2+]CC(N)=O  N     960
CC(=O)NCNCC(N)=[OH+]   O     945

## CC(=O)CC=CC(=O)Cc1ccccc1

ion formed                    atom  proton affinity (kJ/mol)
CC(=O)CC=CC(=[OH+])Cc1ccccc1  O     897

## CC(=O)OCNC(=O)c1cccc(CO)c1

ion formed                      atom  proton affinity (kJ/mol)
CC(=O)OCNC(=[OH+])c1cccc(CO)c1  O     936

## CC(C)CNc1cccc(C(C)C)c1

ion formed                   atom  proton affinity (kJ/mol)
CC(C)C[NH2+]c1cccc(C(C)C)c1  N     942

## CC(=O)NC1CCCC(OS(=O)(=O)O)C1

ion formed                        atom  proton affinity (kJ/mol)
CC(=[OH+])NC1CCCC(OS(=O)(=O)O)C1  O     893

## CC=CC(=O)CC(C)C

ion formed           atom  proton affinity (kJ/mol)
CC=CC(=[OH+])CC(C)C  O     874